Calculated reaction enthalpies from bond strengths (gas phase, 298.15 K, bond dissociation enthalpies in kJ/mol, machine-learned potential, ±3 kJ/mol)

CN(C)c1cc[nH]c1 + hydrogen peroxide, OO → water, O + CN(C)c1c[nH]cc1O: ΔH -262 kJ/mol
  broken: H-C in CN(C)c1cc[nH]c1 498, O-O in hydrogen peroxide, OO 210
  formed: H-O in water, O 496, C-O in CN(C)c1c[nH]cc1O 474

CN(C)c1cccc(OCN)c1C(=O)OCC(=O)C1CCCCC1 + water, O → cyclohexanol, OC1CCCCC1 + CN(C)c1cccc(OCN)c1C(=O)OCC=O: ΔH 74 kJ/mol
  broken: C-C in CN(C)c1cccc(OCN)c1C(=O)OCC(=O)C1CCCCC1 347, O-H in water, O 496
  formed: C-O in cyclohexanol, OC1CCCCC1 402, C-H in CN(C)c1cccc(OCN)c1C(=O)OCC=O 367